Geometry and vibrations (computed, gas phase, Å, at the energy minimum):

**NC(=O)/C=C/[C@@H](O)CCl, C5H8ClNO2**

Frequencies (harmonic, cm-1): 44, 79, 88, 139, 167, 174, 225, 271, 322, 388, 470, 481, 564, 588, 675, 713, 783, 868, 879, 919, 982, 1010, 1057, 1090, 1160, 1207, 1232, 1265, 1289, 1318, 1372, 1400, 1432, 1476, 1628, 1715, 1763, 2998, 3095, 3165, 3171, 3195, 3613, 3754, 3806
Zero-point energy: 83.0 kcal/mol
Entropy at 298.15 K (vibrations below 60 cm^-1 counted as 60): 422.9 J/(mol K)
Rotational constants (GHz): 4.396, 0.480, 0.447

17
C5H8ClNO2
H -1.6222 3.1682 2.4420
H -1.9385 2.8848 0.7641
H 0.4529 -0.7967 1.3482
H -1.0771 1.1135 -0.4704
C -0.6250 0.7247 0.4319
N -1.4575 2.6383 1.6066
C -0.7394 1.4873 1.7053
C 0.0218 -0.4385 0.4201
H -0.2627 -1.2360 -2.6606
O -0.2290 1.1253 2.7494
H -0.2145 -2.2861 -0.5822
H 2.1360 -0.4965 -1.3137
Cl 1.9323 -2.5310 -2.4738
H 2.1985 -1.9075 -0.2234
O -0.4625 -0.7031 -1.8853
C 1.6869 -1.4541 -1.0672
C 0.2001 -1.2924 -0.7910

**NC(=O)/C=C\C(O)O, C4H7NO3**

Frequencies (harmonic, cm-1): 49, 106, 203, 246, 259, 275, 402, 460, 497, 521, 602, 615, 655, 728, 768, 824, 876, 916, 998, 1087, 1109, 1110, 1233, 1243, 1342, 1381, 1446, 1464, 1495, 1630, 1680, 1730, 3116, 3160, 3180, 3612, 3733, 3746, 3753
Zero-point energy: 74.7 kcal/mol
Entropy at 298.15 K (vibrations below 60 cm^-1 counted as 60): 372.4 J/(mol K)
Rotational constants (GHz): 3.864, 1.428, 1.289

15
C4H7NO3
N 0.1822 -0.2879 2.5765
H -1.8118 0.0252 -0.7413
H -0.0423 0.1946 -2.8787
C 0.8110 -0.6707 0.3032
C -0.0757 -0.0069 1.2811
H 0.9216 -0.9060 2.8470
O -1.5816 -0.1386 -1.6647
C 0.7185 -0.5224 -1.0241
H 1.5830 -1.3166 0.7018
O -0.9896 0.7523 0.9641
H -0.3912 0.1389 3.2806
C -0.2701 0.3184 -1.8235
H 1.4364 -1.0693 -1.6231
H -0.3700 1.8062 -0.6371
O -0.1205 1.6828 -1.5618

**NC(=O)/C=C\[C@@H](O)c1ccco1, C8H9NO3**

Frequencies (harmonic, cm-1): 32, 49, 78, 108, 177, 217, 244, 252, 320, 339, 439, 472, 524, 587, 610, 640, 659, 689, 726, 742, 813, 818, 838, 881, 882, 898, 961, 990, 1017, 1024, 1095, 1102, 1126, 1175, 1234, 1242, 1246, 1292, 1326, 1343, 1414, 1447, 1465, 1557, 1629, 1657, 1682, 1736, 2999, 3162, 3182, 3261, 3284, 3294, 3612, 3683, 3751
Zero-point energy: 103.0 kcal/mol
Entropy at 298.15 K (vibrations below 60 cm^-1 counted as 60): 439.8 J/(mol K)
Rotational constants (GHz): 2.914, 0.450, 0.409

21
C8H9NO3
O 1.6322 -0.6765 -2.3281
O -1.8130 1.0152 1.0849
C -0.3086 -0.3385 -0.2480
C -3.2070 -0.4308 2.0593
O -0.0755 -1.7108 -0.4671
H -0.5753 0.1539 -1.1907
H -3.2834 1.7860 2.3236
C -2.8816 0.8753 1.9211
C 2.0620 0.5723 -0.3314
C 0.9092 0.3690 0.3165
N 3.4177 0.6921 -2.2962
H 3.9211 1.4347 -1.8520
H -4.0071 -0.8254 2.6595
H 0.5363 -1.7290 -1.2177
H 3.6071 0.4765 -3.2576
C -2.2756 -1.1646 1.2512
H 0.8273 0.7394 1.3309
C -1.4629 -0.2404 0.6886
C 2.3231 0.1346 -1.7226
H -2.2106 -2.2261 1.1003
H 2.8646 1.0932 0.1753

**N[C@@H](O)/C=C/C(=O)C(F)F, C5H7F2NO2**

Frequencies (harmonic, cm-1): 31, 44, 95, 120, 129, 228, 245, 267, 313, 350, 420, 440, 516, 577, 613, 680, 749, 818, 873, 910, 916, 1018, 1092, 1103, 1119, 1141, 1185, 1213, 1291, 1306, 1340, 1380, 1382, 1411, 1435, 1665, 1694, 1769, 3068, 3136, 3182, 3203, 3510, 3606, 3807
Zero-point energy: 79.2 kcal/mol
Entropy at 298.15 K (vibrations below 60 cm^-1 counted as 60): 429.5 J/(mol K)
Rotational constants (GHz): 2.445, 0.610, 0.549

17
C5H7F2NO2
H 0.3298 -0.6840 2.6136
N 1.2343 1.1492 2.4367
H -0.3888 -1.1153 -3.8255
C -0.8068 -0.8059 -2.8710
C 0.6495 -0.2232 0.5729
O -1.0847 0.5964 2.0655
C 0.2596 -0.7361 -1.7803
C 0.2699 0.1912 1.9648
H -1.2680 -0.1377 -0.3095
H -1.1981 1.3902 1.5348
O 1.4055 -1.0052 -2.0646
H 1.6961 -0.4475 0.4055
C -0.2123 -0.3293 -0.4411
F -1.7766 -1.6742 -2.4955
F -1.3855 0.4140 -3.0032
H 1.2825 1.9569 1.8297
H 0.9937 1.4606 3.3673

**N[C@@H](O)/C=C\C(=O)C(F)F, C5H7F2NO2**

Frequencies (harmonic, cm-1): 33, 45, 105, 148, 170, 210, 276, 301, 371, 423, 431, 460, 527, 550, 613, 732, 760, 812, 853, 884, 969, 1005, 1068, 1109, 1128, 1146, 1187, 1248, 1250, 1331, 1377, 1381, 1391, 1414, 1473, 1668, 1674, 1748, 3052, 3133, 3168, 3201, 3504, 3593, 3762
Zero-point energy: 79.6 kcal/mol
Entropy at 298.15 K (vibrations below 60 cm^-1 counted as 60): 419.5 J/(mol K)
Rotational constants (GHz): 3.062, 0.634, 0.599

17
C5H7F2NO2
H 1.1489 0.0424 1.9207
F 1.6827 -1.9546 -2.4984
N -0.8652 1.3982 2.4570
H -1.5207 0.5606 0.7003
H -0.4298 1.9478 -0.6075
C -0.6279 1.0551 1.0882
O -0.6565 0.1693 -1.6525
C 0.3637 -1.8892 -2.1951
H -0.2175 -1.8172 -3.1110
H -1.6904 1.9780 2.5243
H -0.0890 1.9460 2.8086
C 0.5406 0.1018 1.0260
O -0.3621 2.2197 0.3157
F 0.0396 -3.0276 -1.5386
C 0.1196 -0.6908 -1.2788
C 0.8644 -0.6786 -0.0152
H 1.6997 -1.3609 0.0564

**N[C@@H](O)/C=C/C(=O)Cl, C4H6ClNO2**

Frequencies (harmonic, cm-1): 40, 111, 141, 149, 231, 239, 347, 393, 459, 475, 515, 574, 653, 695, 812, 877, 921, 1009, 1087, 1126, 1152, 1210, 1210, 1288, 1315, 1389, 1465, 1665, 1706, 1809, 3024, 3211, 3217, 3515, 3610, 3852
Zero-point energy: 65.0 kcal/mol
Entropy at 298.15 K (vibrations below 60 cm^-1 counted as 60): 390.8 J/(mol K)
Rotational constants (GHz): 3.403, 0.812, 0.681

14
C4H6ClNO2
C 0.6973 -1.1359 0.2608
C 0.6090 -2.5757 0.5424
O 1.4603 -3.2187 1.0669
C -0.2770 -0.4079 -0.2847
O 1.0997 1.4971 -0.0752
C -0.1711 1.0649 -0.5371
H 1.6392 -0.6905 0.5458
H -0.2465 1.2329 -1.6160
H -1.3473 2.6933 -0.1840
H -1.2536 1.6455 1.0762
Cl -0.9113 -3.3731 0.0384
H 1.2217 2.4105 -0.3396
H -1.2189 -0.8589 -0.5624
N -1.3015 1.7166 0.0685